Bond dissociation enthalpies, computed (isolated molecules, 298.15 K, some bonds left out, ±0.5 kcal/mol)

COc1ccc(C=O)o1

| bond | radicals formed | bond dissociation enthalpy (kcal/mol) |
| --- | --- | --- |
| C-O | methyl radical, [CH3] + [O]c1ccc(C=O)o1 | 46.6 |
| C-H | COc1ccc([C]=O)o1 + hydrogen atom, [H] | 90.6 |
| C-H | [CH2]Oc1ccc(C=O)o1 + hydrogen atom, [H] | 99.4 |
| C-C | COc1cc[c]o1 + formyl radical, [CH]=O | 108.7 |
| C-O | methoxy radical, C[O] + O=Cc1cc[c]o1 | 110.3 |
| C-H | COc1c[c]c(C=O)o1 + hydrogen atom, [H] | 120.1 |
| C-H | COc1[c]cc(C=O)o1 + hydrogen atom, [H] | 120.8 |

COc1ccc(CO)o1

| bond | radicals formed | bond dissociation enthalpy (kcal/mol) |
| --- | --- | --- |
| C-O | methyl radical, [CH3] + [O]c1ccc(CO)o1 | 44.7 |
| C-O | [CH2]c1ccc(OC)o1 + hydroxyl radical, [OH] | 76.8 |
| C-H | COc1ccc([CH]O)o1 + hydrogen atom, [H] | 81.3 |
| C-H | [CH2]Oc1ccc(CO)o1 + hydrogen atom, [H] | 99.1 |
| O-H | COc1ccc(C[O])o1 + hydrogen atom, [H] | 106.6 |
| C-C | COc1cc[c]o1 + [CH2]O | 109.0 |
| C-O | methoxy radical, C[O] + OCc1cc[c]o1 | 109.2 |
| C-H | COc1c[c]c(CO)o1 + hydrogen atom, [H] | 119.6 |
| C-H | COc1[c]cc(CO)o1 + hydrogen atom, [H] | 120.8 |

COc1ccc(O)o1

| bond | radicals formed | bond dissociation enthalpy (kcal/mol) |
| --- | --- | --- |
| C-O | methyl radical, [CH3] + [O]c1ccc(O)o1 | 38.3 |
| O-H | COc1ccc([O])o1 + hydrogen atom, [H] | 60.6 |
| C-H | [CH2]Oc1ccc(O)o1 + hydrogen atom, [H] | 98.8 |
| C-O | COc1cc[c]o1 + hydroxyl radical, [OH] | 117.3 |
| C-H | COc1c[c]c(O)o1 + hydrogen atom, [H] | 120.7 |

Cc1ccc(Br)o1

| bond | radicals formed | bond dissociation enthalpy (kcal/mol) |
| --- | --- | --- |
| C-Br | Cc1cc[c]o1 + bromine atom, [Br] | 86.1 |
| C-H | [CH2]c1ccc(Br)o1 + hydrogen atom, [H] | 86.7 |
| C-C | methyl radical, [CH3] + Brc1cc[c]o1 | 113.8 |
| C-H | Cc1[c]cc(Br)o1 + hydrogen atom, [H] | 119.8 |
| C-H | Cc1c[c]c(Br)o1 + hydrogen atom, [H] | 120.9 |

Cc1ccc(C#N)o1

| bond | radicals formed | bond dissociation enthalpy (kcal/mol) |
| --- | --- | --- |
| C-H | [CH2]c1ccc(C#N)o1 + hydrogen atom, [H] | 87.1 |
| C-C | methyl radical, [CH3] + N#Cc1cc[c]o1 | 114.5 |
| C-H | Cc1[c]cc(C#N)o1 + hydrogen atom, [H] | 120.6 |
| C-H | Cc1c[c]c(C#N)o1 + hydrogen atom, [H] | 120.8 |
| C-C | Cc1cc[c]o1 + [C]#N | 139.4 |

Cc1ccc(C(=O)O)o1

| bond | radicals formed | bond dissociation enthalpy (kcal/mol) |
| --- | --- | --- |
| C-H | [CH2]c1ccc(C(=O)O)o1 + hydrogen atom, [H] | 86.8 |
| C-O | Cc1ccc([C]=O)o1 + hydroxyl radical, [OH] | 108.2 |
| O-H | Cc1ccc(C([O])=O)o1 + hydrogen atom, [H] | 110.1 |
| C-C | Cc1cc[c]o1 + O=[C]O | 113.5 |
| C-C | methyl radical, [CH3] + O=C(O)c1cc[c]o1 | 113.7 |
| C-H | Cc1[c]cc(C(=O)O)o1 + hydrogen atom, [H] | 120.2 |
| C-H | Cc1c[c]c(C(=O)O)o1 + hydrogen atom, [H] | 120.6 |

Cc1ccc(C2CC2)o1

| bond | radicals formed | bond dissociation enthalpy (kcal/mol) |
| --- | --- | --- |
| C-H | [CH2]c1ccc(C2CC2)o1 + hydrogen atom, [H] | 86.3 |
| C-H | Cc1ccc([C]2CC2)o1 + hydrogen atom, [H] | 95.4 |
| C-H | Cc1ccc(C2[CH]C2)o1 + hydrogen atom, [H] | 108.8 |
| C-C | methyl radical, [CH3] + [c]1ccc(C2CC2)o1 | 112.4 |
| C-H | Cc1[c]cc(C2CC2)o1 + hydrogen atom, [H] | 119.6 |
| C-H | Cc1c[c]c(C2CC2)o1 + hydrogen atom, [H] | 119.6 |
| C-C | Cc1cc[c]o1 + [CH]1CC1 | 121.0 |

Cc1ccc(CO)o1

| bond | radicals formed | bond dissociation enthalpy (kcal/mol) |
| --- | --- | --- |
| C-O | [CH2]c1ccc(C)o1 + hydroxyl radical, [OH] | 77.2 |
| C-H | Cc1ccc([CH]O)o1 + hydrogen atom, [H] | 80.9 |
| C-H | [CH2]c1ccc(CO)o1 + hydrogen atom, [H] | 86.6 |
| O-H | Cc1ccc(C[O])o1 + hydrogen atom, [H] | 106.2 |
| C-C | Cc1cc[c]o1 + [CH2]O | 107.8 |
| C-C | methyl radical, [CH3] + OCc1cc[c]o1 | 113.0 |
| C-H | Cc1[c]cc(CO)o1 + hydrogen atom, [H] | 119.8 |
| C-H | Cc1c[c]c(CO)o1 + hydrogen atom, [H] | 119.9 |